Conformers (computed, isolated molecules, atoms numbered as in the SMILES, hydrogens last, ±0.1 kcal/mol):

CS[C@H](O)/C=C\C(=O)C(F)F

conformer	shape	ΔE (kcal/mol)
1	C1-S2-C3-O4 -64°; S2-C3-O4-H16 -67°; S2-C3-C5-C6 88°; C5-C6-C7-O8 3°; C6-C7-C9-F10 57°; hydrogen bond O4-H···O8 1.79 Å	0.00
2	C1-S2-C3-O4 62°; S2-C3-O4-H16 54°; S2-C3-C5-C6 -83°; C5-C6-C7-O8 2°; C6-C7-C9-F10 60°	0.90
3	C1-S2-C3-O4 55°; S2-C3-O4-H16 161°; S2-C3-C5-C6 -160°; C5-C6-C7-O8 -17°; C6-C7-C9-F10 58°; hydrogen bond O4-H···O8 2.05 Å	2.50
4	C1-S2-C3-O4 68°; S2-C3-O4-H16 35°; S2-C3-C5-C6 110°; C5-C6-C7-O8 -99°; C6-C7-C9-F10 110°	3.28

CN(c1nn[nH]c1N)c1c(Cl)nc(/N=C/c2nc[nH]n2)n1C(N)=O

conformer	shape	ΔE (kcal/mol)
1	C1-N2-C3-N4 5°; N6-C7-N8-H29 -112°; C1-N2-C9-C10 -94°; N12-C13-N14-C15 7°; N14-C15-C16-N17 0°; hydrogen bond N23-H···N14 1.94 Å	0.00
2	C1-N2-C3-N4 27°; N6-C7-N8-H29 -126°; C1-N2-C9-C10 -127°; N12-C13-N14-C15 -5°; N14-C15-C16-N17 0°; hydrogen bond N23-H···N14 1.94 Å	0.05
3	C1-N2-C3-N4 92°; N6-C7-N8-H29 26°; C1-N2-C9-C10 -36°; N12-C13-N14-C15 5°; N14-C15-C16-N17 -1°; hydrogen bond N8-H···O24 2.09 Å; hydrogen bond N23-H···N14 1.89 Å	0.23
4	C1-N2-C3-N4 -24°; N6-C7-N8-H29 -113°; C1-N2-C9-C10 125°; N12-C13-N14-C15 6°; N14-C15-C16-N17 180°; hydrogen bond N23-H···N14 1.94 Å	1.03
5	C1-N2-C3-N4 4°; N6-C7-N8-H29 111°; C1-N2-C9-C10 -104°; N12-C13-N14-C15 2°; N14-C15-C16-N17 -179°; hydrogen bond N23-H···N14 1.91 Å	1.07

CN(c1nn[nH]c1N)c1c(Cl)nc(/N=C\c2nc[nH]n2)n1C(N)=O

conformer	shape	ΔE (kcal/mol)
1	C1-N2-C3-N4 -40°; N6-C7-N8-H29 -139°; C1-N2-C9-C10 -65°; N12-C13-N14-C15 -97°; N14-C15-C16-N17 -4°; hydrogen bond N8-H···N17 2.14 Å	0.00
2	C1-N2-C3-N4 7°; N6-C7-N8-H29 -122°; C1-N2-C9-C10 -112°; N12-C13-N14-C15 -59°; N14-C15-C16-N17 -25°; hydrogen bond N8-H···N17 2.24 Å; hydrogen bond N23-H···N14 2.01 Å	2.28
3	C1-N2-C3-N4 2°; N6-C7-N8-H29 -151°; C1-N2-C9-C10 -111°; N12-C13-N14-C15 -82°; N14-C15-C16-N17 177°; hydrogen bond N8-H···N20 2.18 Å; hydrogen bond N23-H···N14 2.11 Å	2.62
4	C1-N2-C3-N4 -3°; N6-C7-N8-H29 -10°; C1-N2-C9-C10 -64°; N12-C13-N14-C15 -71°; N14-C15-C16-N17 -18°; hydrogen bond N8-H···N17 2.20 Å	3.58
5	C1-N2-C3-N4 18°; N6-C7-N8-H29 121°; C1-N2-C9-C10 76°; N12-C13-N14-C15 -94°; N14-C15-C16-N17 174°	4.18

C[C@H](C=O)CCl

conformer	shape	ΔE (kcal/mol)
1	C1-C2-C3-O4 -121°; C1-C2-C5-Cl6 -65°	0.00
2	C1-C2-C3-O4 11°; C1-C2-C5-Cl6 65°	0.52
3	C1-C2-C3-O4 -101°; C1-C2-C5-Cl6 -169°	0.84
4	C1-C2-C3-O4 151°; C1-C2-C5-Cl6 63°	1.42
5	C1-C2-C3-O4 130°; C1-C2-C5-Cl6 -63°	1.60

C=C[C@H](C)OC(=O)CC(F)(F)F

conformer	shape	ΔE (kcal/mol)
1	C1-C2-C3-C4 -129°; C2-C3-O5-C6 -84°; C3-O5-C6-O7 -5°; O5-C6-C8-C9 168°; C6-C8-C9-F10 63°	0.00
2	C1-C2-C3-C4 -129°; C2-C3-O5-C6 -83°; C3-O5-C6-O7 -6°; O5-C6-C8-C9 -93°; C6-C8-C9-F10 60°	0.02
3	C1-C2-C3-C4 121°; C2-C3-O5-C6 -154°; C3-O5-C6-O7 -1°; O5-C6-C8-C9 -54°; C6-C8-C9-F10 -49°	0.06
4	C1-C2-C3-C4 -117°; C2-C3-O5-C6 -158°; C3-O5-C6-O7 3°; O5-C6-C8-C9 89°; C6-C8-C9-F10 61°	0.10
5	C1-C2-C3-C4 -118°; C2-C3-O5-C6 -157°; C3-O5-C6-O7 0°; O5-C6-C8-C9 174°; C6-C8-C9-F10 -60°	0.18

NC(=O)c1ccc(S)s1

conformer	shape	ΔE (kcal/mol)
1	H10-N1-C2-O3 165°; N1-C2-C4-C5 174°; C6-C7-S8-H14 -106°	0.00
2	H10-N1-C2-O3 -163°; N1-C2-C4-C5 6°; C6-C7-S8-H14 -178°	0.72
3	H10-N1-C2-O3 -161°; N1-C2-C4-C5 8°; C6-C7-S8-H14 1°	1.34
4	H10-N1-C2-O3 -2°; N1-C2-C4-C5 -180°; C6-C7-S8-H14 180°	1.36